**Enthalpies of homolysis, calculated (gas phase, 298.15 K, some bonds left out, ±0.5 kcal/mol)**

CC(=O)c1ccc(N(C)C)o1:

{"bond": "C-C", "radicals_formed": "[CH3] (methyl radical) + CN(C)c1ccc([C]=O)o1", "enthalpy_of_homolysis_kcal_per_mol": 85.0}
{"bond": "C-C", "radicals_formed": "C[C]=O (acetyl radical) + CN(C)c1cc[c]o1", "enthalpy_of_homolysis_kcal_per_mol": 108.8}
{"bond": "C-N", "radicals_formed": "CC(=O)c1cc[c]o1 + C[N]C", "enthalpy_of_homolysis_kcal_per_mol": 105.8}
{"bond": "C-N", "radicals_formed": "C[N]c1ccc(C(C)=O)o1 + [CH3] (methyl radical)", "enthalpy_of_homolysis_kcal_per_mol": 61.6}
{"bond": "C-H", "radicals_formed": "[CH2]C(=O)c1ccc(N(C)C)o1 + [H] (hydrogen atom)", "enthalpy_of_homolysis_kcal_per_mol": 96.3}
{"bond": "C-H", "radicals_formed": "CC(=O)c1[c]cc(N(C)C)o1 + [H] (hydrogen atom)", "enthalpy_of_homolysis_kcal_per_mol": 119.4}
{"bond": "C-H", "radicals_formed": "CC(=O)c1c[c]c(N(C)C)o1 + [H] (hydrogen atom)", "enthalpy_of_homolysis_kcal_per_mol": 120.4}
{"bond": "C-H", "radicals_formed": "[CH2]N(C)c1ccc(C(C)=O)o1 + [H] (hydrogen atom)", "enthalpy_of_homolysis_kcal_per_mol": 91.6}

O=C1CC(OC(F)(F)F)CO1:

{"bond": "C-O", "radicals_formed": "O=C1C[CH]CO1 + [O]C(F)(F)F", "enthalpy_of_homolysis_kcal_per_mol": 96.5}
{"bond": "C-O", "radicals_formed": "[O]C1COC(=O)C1 + F[C](F)F", "enthalpy_of_homolysis_kcal_per_mol": 104.5}
{"bond": "C-F", "radicals_formed": "O=C1CC(O[C](F)F)CO1 + [F] (fluorine atom)", "enthalpy_of_homolysis_kcal_per_mol": 127.8}
{"bond": "C-H", "radicals_formed": "O=C1[CH]C(OC(F)(F)F)CO1 + [H] (hydrogen atom)", "enthalpy_of_homolysis_kcal_per_mol": 98.0}
{"bond": "C-H", "radicals_formed": "O=C1C[C](OC(F)(F)F)CO1 + [H] (hydrogen atom)", "enthalpy_of_homolysis_kcal_per_mol": 99.7}
{"bond": "C-H", "radicals_formed": "O=C1CC(OC(F)(F)F)[CH]O1 + [H] (hydrogen atom)", "enthalpy_of_homolysis_kcal_per_mol": 96.8}

C=CC(F)CC:

{"bond": "C-C", "radicals_formed": "[CH]=C (vinyl radical) + CC[CH]F", "enthalpy_of_homolysis_kcal_per_mol": 101.4}
{"bond": "C-F", "radicals_formed": "C=C[CH]CC + [F] (fluorine atom)", "enthalpy_of_homolysis_kcal_per_mol": 100.5}
{"bond": "C-C", "radicals_formed": "C=C[CH]F + [CH2]C (ethyl radical)", "enthalpy_of_homolysis_kcal_per_mol": 76.0}
{"bond": "C-C", "radicals_formed": "[CH2]C(F)C=C + [CH3] (methyl radical)", "enthalpy_of_homolysis_kcal_per_mol": 91.2}
{"bond": "C-H", "radicals_formed": "[CH]=CC(F)CC + [H] (hydrogen atom)", "enthalpy_of_homolysis_kcal_per_mol": 111.4}
{"bond": "C-H", "radicals_formed": "C=[C]C(F)CC + [H] (hydrogen atom)", "enthalpy_of_homolysis_kcal_per_mol": 109.6}
{"bond": "C-H", "radicals_formed": "C=C[C](F)CC + [H] (hydrogen atom)", "enthalpy_of_homolysis_kcal_per_mol": 84.3}
{"bond": "C-H", "radicals_formed": "C=CC(F)[CH]C + [H] (hydrogen atom)", "enthalpy_of_homolysis_kcal_per_mol": 100.0}
{"bond": "C-H", "radicals_formed": "[CH2]CC(F)C=C + [H] (hydrogen atom)", "enthalpy_of_homolysis_kcal_per_mol": 101.8}

COC(=O)c1cnccc1S:

{"bond": "C-O", "radicals_formed": "[CH3] (methyl radical) + [O]C(=O)c1cnccc1S", "enthalpy_of_homolysis_kcal_per_mol": 88.9}
{"bond": "C-O", "radicals_formed": "C[O] (methoxy radical) + O=[C]c1cnccc1S", "enthalpy_of_homolysis_kcal_per_mol": 100.1}
{"bond": "C-C", "radicals_formed": "CO[C]=O + Sc1[c]cncc1", "enthalpy_of_homolysis_kcal_per_mol": 107.8}
{"bond": "C-S", "radicals_formed": "COC(=O)c1[c]ccnc1 + [SH] (sulfanyl radical)", "enthalpy_of_homolysis_kcal_per_mol": 89.1}
{"bond": "C-H", "radicals_formed": "COC(=O)c1[c]nccc1S + [H] (hydrogen atom)", "enthalpy_of_homolysis_kcal_per_mol": 107.2}
{"bond": "C-H", "radicals_formed": "COC(=O)c1cn[c]cc1S + [H] (hydrogen atom)", "enthalpy_of_homolysis_kcal_per_mol": 108.0}
{"bond": "C-H", "radicals_formed": "COC(=O)c1cnc[c]c1S + [H] (hydrogen atom)", "enthalpy_of_homolysis_kcal_per_mol": 114.0}
{"bond": "S-H", "radicals_formed": "COC(=O)c1cnccc1[S] + [H] (hydrogen atom)", "enthalpy_of_homolysis_kcal_per_mol": 85.2}

CN(C)COCCO:

{"bond": "C-N", "radicals_formed": "[CH3] (methyl radical) + C[N]COCCO", "enthalpy_of_homolysis_kcal_per_mol": 78.8}
{"bond": "C-N", "radicals_formed": "C[N]C + [CH2]OCCO", "enthalpy_of_homolysis_kcal_per_mol": 80.7}
{"bond": "C-O", "radicals_formed": "[CH2]N(C)C + [O]CCO", "enthalpy_of_homolysis_kcal_per_mol": 82.0}
{"bond": "C-O", "radicals_formed": "CN(C)C[O] + [CH2]CO", "enthalpy_of_homolysis_kcal_per_mol": 86.8}
{"bond": "C-C", "radicals_formed": "[CH2]OCN(C)C + [CH2]O", "enthalpy_of_homolysis_kcal_per_mol": 84.8}
{"bond": "C-O", "radicals_formed": "[CH2]COCN(C)C + [OH] (hydroxyl radical)", "enthalpy_of_homolysis_kcal_per_mol": 96.3}
{"bond": "C-H", "radicals_formed": "[CH2]N(C)COCCO + [H] (hydrogen atom)", "enthalpy_of_homolysis_kcal_per_mol": 93.3}
{"bond": "C-H", "radicals_formed": "CN(C)[CH]OCCO + [H] (hydrogen atom)", "enthalpy_of_homolysis_kcal_per_mol": 94.5}
{"bond": "C-H", "radicals_formed": "CN(C)CO[CH]CO + [H] (hydrogen atom)", "enthalpy_of_homolysis_kcal_per_mol": 95.7}
{"bond": "C-H", "radicals_formed": "CN(C)COC[CH]O + [H] (hydrogen atom)", "enthalpy_of_homolysis_kcal_per_mol": 91.0}
{"bond": "O-H", "radicals_formed": "CN(C)COCC[O] + [H] (hydrogen atom)", "enthalpy_of_homolysis_kcal_per_mol": 106.8}

CC(=O)OC1COC(Cc2ccccc2)C1:

{"bond": "C-C", "radicals_formed": "[CH3] (methyl radical) + O=[C]OC1COC(Cc2ccccc2)C1", "enthalpy_of_homolysis_kcal_per_mol": 95.0}
{"bond": "C-O", "radicals_formed": "C[C]=O (acetyl radical) + [O]C1COC(Cc2ccccc2)C1", "enthalpy_of_homolysis_kcal_per_mol": 101.0}
{"bond": "C-O", "radicals_formed": "CC([O])=O + [CH]1COC(Cc2ccccc2)C1", "enthalpy_of_homolysis_kcal_per_mol": 89.7}
{"bond": "C-C", "radicals_formed": "CC(=O)OC1C[CH]OC1 + [CH2]c1ccccc1 (benzyl radical)", "enthalpy_of_homolysis_kcal_per_mol": 75.7}
{"bond": "C-C", "radicals_formed": "[CH2]C1CC(OC(C)=O)CO1 + [c]1ccccc1 (phenyl radical)", "enthalpy_of_homolysis_kcal_per_mol": 105.0}
{"bond": "C-H", "radicals_formed": "[CH2]C(=O)OC1COC(Cc2ccccc2)C1 + [H] (hydrogen atom)", "enthalpy_of_homolysis_kcal_per_mol": 98.6}
{"bond": "C-H", "radicals_formed": "CC(=O)O[C]1COC(Cc2ccccc2)C1 + [H] (hydrogen atom)", "enthalpy_of_homolysis_kcal_per_mol": 100.4}
{"bond": "C-H", "radicals_formed": "CC(=O)OC1[CH]OC(Cc2ccccc2)C1 + [H] (hydrogen atom)", "enthalpy_of_homolysis_kcal_per_mol": 93.7}
{"bond": "C-H", "radicals_formed": "CC(=O)OC1CO[C](Cc2ccccc2)C1 + [H] (hydrogen atom)", "enthalpy_of_homolysis_kcal_per_mol": 92.6}
{"bond": "C-H", "radicals_formed": "CC(=O)OC1COC([CH]c2ccccc2)C1 + [H] (hydrogen atom)", "enthalpy_of_homolysis_kcal_per_mol": 91.1}
{"bond": "C-H", "radicals_formed": "CC(=O)OC1COC(Cc2[c]cccc2)C1 + [H] (hydrogen atom)", "enthalpy_of_homolysis_kcal_per_mol": 112.3}
{"bond": "C-H", "radicals_formed": "CC(=O)OC1COC(Cc2c[c]ccc2)C1 + [H] (hydrogen atom)", "enthalpy_of_homolysis_kcal_per_mol": 112.6}
{"bond": "C-H", "radicals_formed": "CC(=O)OC1COC(Cc2cc[c]cc2)C1 + [H] (hydrogen atom)", "enthalpy_of_homolysis_kcal_per_mol": 112.7}

CC#CC1C(=O)NC(=O)C1C#N:

{"bond": "C-C", "radicals_formed": "[CH3] (methyl radical) + [C]#CC1C(=O)NC(=O)C1C#N", "enthalpy_of_homolysis_kcal_per_mol": 128.0}
{"bond": "C-C", "radicals_formed": "[C]#CC + N#CC1[CH]C(=O)NC1=O", "enthalpy_of_homolysis_kcal_per_mol": 118.2}
{"bond": "C-C", "radicals_formed": "CC#CC1[CH]C(=O)NC1=O + [C]#N", "enthalpy_of_homolysis_kcal_per_mol": 109.9}
{"bond": "C-H", "radicals_formed": "[CH2]C#CC1C(=O)NC(=O)C1C#N + [H] (hydrogen atom)", "enthalpy_of_homolysis_kcal_per_mol": 92.0}
{"bond": "C-H", "radicals_formed": "CC#C[C]1C(=O)NC(=O)C1C#N + [H] (hydrogen atom)", "enthalpy_of_homolysis_kcal_per_mol": 82.6}
{"bond": "C-H", "radicals_formed": "CC#CC1[C](C#N)C(=O)NC1=O + [H] (hydrogen atom)", "enthalpy_of_homolysis_kcal_per_mol": 88.8}